Conformers (computed, isolated molecules, atoms numbered as in the SMILES, hydrogens last, from a machine-learned potential, ±0.4 kJ/mol)

OC/C=N\CCCl:

conformer: shape, ΔE (kJ/mol)
- 1: H8-O1-C2-C3 -66°; O1-C2-C3-N4 119°; C3-N4-C5-C6 -106°; N4-C5-C6-Cl7 71°, 0.00
- 2: H8-O1-C2-C3 61°; O1-C2-C3-N4 9°; C3-N4-C5-C6 -108°; N4-C5-C6-Cl7 71°, 2.40
- 3: H8-O1-C2-C3 180°; O1-C2-C3-N4 -180°; C3-N4-C5-C6 -179°; N4-C5-C6-Cl7 -180°, 2.79
- 4: H8-O1-C2-C3 -60°; O1-C2-C3-N4 -64°; C3-N4-C5-C6 -117°; N4-C5-C6-Cl7 70°, 7.38
- 5: H8-O1-C2-C3 68°; O1-C2-C3-N4 60°; C3-N4-C5-C6 -109°; N4-C5-C6-Cl7 -174°, 10.59

Cl[C@@H]1CC[C@@H](CSc2nn[nH]c2Cn2nnc3c2CCC3)CC1:

- 1: C4-C5-C6-S7 -174°; C5-C6-S7-C8 -86°; C6-S7-C8-N9 -53°; N11-C12-C13-N14 51°; C12-C13-N14-N15 -62°; Cl1 on C2 equatorial; C6 on C5 equatorial, 0.00
- 2: C4-C5-C6-S7 -176°; C5-C6-S7-C8 67°; C6-S7-C8-N9 -80°; N11-C12-C13-N14 -49°; C12-C13-N14-N15 68°; Cl1 on C2 equatorial; C6 on C5 equatorial, 6.71
- 3: C4-C5-C6-S7 -173°; C5-C6-S7-C8 66°; C6-S7-C8-N9 42°; N11-C12-C13-N14 53°; C12-C13-N14-N15 -69°; Cl1 on C2 equatorial; C6 on C5 equatorial, 7.43
- 4: C4-C5-C6-S7 -174°; C5-C6-S7-C8 -105°; C6-S7-C8-N9 19°; N11-C12-C13-N14 -44°; C12-C13-N14-N15 60°; Cl1 on C2 equatorial; C6 on C5 equatorial; hydrogen bond N11-H···N15 2.28 Å, 11.35
- 5: C4-C5-C6-S7 -172°; C5-C6-S7-C8 -103°; C6-S7-C8-N9 81°; N11-C12-C13-N14 48°; C12-C13-N14-N15 -68°; Cl1 on C2 equatorial; C6 on C5 equatorial, 12.69

CP(C)[C@@H]1C=C[C@H]([S@](C)=O)C=C1:

- 1: C1-P2-C4-C5 -168°; C6-C7-S8-C9 -71°, 0.00
- 2: C1-P2-C4-C5 -54°; C6-C7-S8-C9 170°, 1.67
- 3: C1-P2-C4-C5 76°; C6-C7-S8-C9 172°, 2.37
- 4: C1-P2-C4-C5 -175°; C6-C7-S8-C9 -67°, 3.16
- 5: C1-P2-C4-C5 46°; C6-C7-S8-C9 -70°, 3.23

Nc1ccc(NC(=S)NF)cc1:

- 1: H13-N1-C2-C3 27°; C4-C5-N6-C7 -46°; C5-N6-C7-S8 2°; N6-C7-N9-F10 28°, 0.00
- 2: H13-N1-C2-C3 -26°; C4-C5-N6-C7 -35°; C5-N6-C7-S8 162°; N6-C7-N9-F10 -42°, 13.54
- 3: H13-N1-C2-C3 26°; C4-C5-N6-C7 -61°; C5-N6-C7-S8 -178°; N6-C7-N9-F10 -162°, 26.28
- 4: H13-N1-C2-C3 -27°; C4-C5-N6-C7 49°; C5-N6-C7-S8 5°; N6-C7-N9-F10 -177°, 33.85

CC(C)N(C(=O)c1cc(SC#N)cnn1)c1nnn[nH]1:

- 1: C1-C2-N4-C5 119°; C2-N4-C5-O6 -167°; N4-C5-C7-C8 -139°; C8-C9-S10-C11 4°; C2-N4-C16-N17 -10°; hydrogen bond N20-H···O6 1.99 Å, 0.00
- 2: C1-C2-N4-C5 114°; C2-N4-C5-O6 167°; N4-C5-C7-C8 142°; C8-C9-S10-C11 -179°; C2-N4-C16-N17 10°; hydrogen bond N20-H···O6 1.99 Å, 1.74

COCc1cc(OC(F)(F)F)on1:

- 1: C1-O2-C3-C4 -70°; O2-C3-C4-C5 -54°; C5-C6-O7-C8 -7°; C6-O7-C8-F9 -61°, 0.00
- 2: C1-O2-C3-C4 -178°; O2-C3-C4-C5 40°; C5-C6-O7-C8 -8°; C6-O7-C8-F9 -61°, 2.46
- 3: C1-O2-C3-C4 -71°; O2-C3-C4-C5 -54°; C5-C6-O7-C8 -180°; C6-O7-C8-F9 60°, 5.93
- 4: C1-O2-C3-C4 -178°; O2-C3-C4-C5 -43°; C5-C6-O7-C8 179°; C6-O7-C8-F9 -61°, 8.31
- 5: C1-O2-C3-C4 71°; O2-C3-C4-C5 -81°; C5-C6-O7-C8 -4°; C6-O7-C8-F9 179°, 9.34